Bonds broken and formed (calculated, isolated molecules, 298.15 K, bond dissociation enthalpies in kJ/mol, machine-learned potential, ±2 kJ/mol)

O=C(CBr)OC[N+](=O)[O-] + water (O) → O=[N+]([O-])CO + O=C(O)CBr: ΔH 0 kJ/mol
  broken: C-O in O=C(CBr)OC[N+](=O)[O-] 366, O-H in water (O) 496
  formed: C-O in O=[N+]([O-])CO 404, O-H in O=C(O)CBr 458

C=CCC=[O+][O-] + hydrogen peroxide (OO) → [O-][O+]=CCO + vinyl alcohol (C=CO): ΔH -224 kJ/mol
  broken: C-C in C=CCC=[O+][O-] 277, O-O in hydrogen peroxide (OO) 210
  formed: C-O in [O-][O+]=CCO 252, C-O in vinyl alcohol (C=CO) 459